Computed electron affinities of radicals (isolated molecules, 298.15 K, machine-learned potential, ±2 kJ/mol)

radical                           anion                              electron affinity (kJ/mol)
CCNC(=O)[C](N)N                   CCNC(=O)[C-](N)N                   69.3
CC#CC=CN(C)[CH]C(=O)OC            CC#CC=CN(C)[CH-]C(=O)OC            149.4
C#CC1CCCC(CO)[N]1                 C#CC1CCCC(CO)[N-]1                 153.4
CCNC(=O)C([NH])N                  CCNC(=O)C([NH-])N                  157.7
C#CCC(=O)[CH]C=C                  C#CCC(=O)[CH-]C=C                  194.6
C#CC1CCCC(C[O])N1                 C#CC1CCCC(C[O-])N1                 208.4
CSCC=CC(=O)[CH]S                  CSCC=CC(=O)[CH-]S                  210.0
C#C[CH]C(=O)CC=C                  C#C[CH-]C(=O)CC=C                  215.0
CC(CS(C)(=O)=O)OC(=O)[CH]C1CCC1   CC(CS(C)(=O)=O)OC(=O)[CH-]C1CCC1   217.8
[CH2]C(=O)OCNC(=O)NCO             [CH2-]C(=O)OCNC(=O)NCO             220.2
[CH2]S(=O)(=O)CC(C)OC(=O)CC1CCC1  [CH2-]S(=O)(=O)CC(C)OC(=O)CC1CCC1  224.5
CC([CH]S(C)(=O)=O)OC(=O)CC1CCC1   CC([CH-]S(C)(=O)=O)OC(=O)CC1CCC1   243.6
[CH2]S(=O)(=O)c1cccc(C(=O)NCS)c1  [CH2-]S(=O)(=O)c1cccc(C(=O)NCS)c1  258.1
CSCC=CC(=O)C[S]                   CSCC=CC(=O)C[S-]                   262.7
CS(=O)(=O)c1cccc(C(=O)NC[S])c1    CS(=O)(=O)c1cccc(C(=O)NC[S-])c1    269.8
C#CCCC(=N[O])[N+](=O)[O-]         C#CCCC(=N[O-])[N+](=O)[O-]         281.9
CC[N]C(=O)C(N)N                   CC[N-]C(=O)C(N)N                   283.8
CC(=O)OCNC(=O)NC[O]               CC(=O)OCNC(=O)NC[O-]               289.4
CC(=O)OCNC(=O)[N]CO               CC(=O)OCNC(=O)[N-]CO               294.3
[C]#CC1CCCC(CO)N1                 [C-]#CC1CCCC(CO)N1                 301.1
CC(=O)OC[N]C(=O)NCO               CC(=O)OC[N-]C(=O)NCO               301.4
[C]#CCCC(=NO)[N+](=O)[O-]         [C-]#CCCC(=NO)[N+](=O)[O-]         310.9
NC(=O)[CH]C(=O)OC[N+](=O)[O-]     NC(=O)[CH-]C(=O)OC[N+](=O)[O-]     317.5
[C]#CCC(=O)CC=C                   [C-]#CCC(=O)CC=C                   325.0
[NH]C(=O)CC(=O)OC[N+](=O)[O-]     [NH-]C(=O)CC(=O)OC[N+](=O)[O-]     340.5
CS(=O)(=O)c1cccc(C(=O)[N]CS)c1    CS(=O)(=O)c1cccc(C(=O)[N-]CS)c1    349.1